**Bond lengths and angles (calculated, isolated molecules, atoms numbered as in the SMILES, hydrogens last)**

**C[C@@H](O)c1nnnc(CO[C@@H]2C[C@@H]3CC[C@H]3C[C@@H]2C#N)c1C#N**

bond: length (Å)
C1-C2: 1.509
C2-O3: 1.423
C2-C4: 1.517
C4:N5: 1.334
N5:N6: 1.322
N6:N7: 1.321
N7:C8: 1.336
C8-C9: 1.506
C9-O10: 1.414
O10-C11: 1.418
C11-C12: 1.528
C12-C13: 1.509
C13-C14: 1.543
C14-C15: 1.559
C15-C16: 1.543
C16-C17: 1.508
C17-C18: 1.552
C18-C19: 1.468
C19#N20: 1.157
C8:C21: 1.386
C21-C22: 1.431
C22#N23: 1.158
C21:C4: 1.393
C18-C11: 1.557
C16-C13: 1.524

angle: value (degrees)
C1-C2-O3: 108.1
C1-C2-C4: 113.1
O3-C2-C4: 109.1
C2-C4-N5: 118.8
C2-C4-C21: 121.1
N5-C4-C21: 120.1
C4-N5-N6: 120.7
N5-N6-N7: 121.5
N6-N7-C8: 120.3
N7-C8-C9: 117.1
N7-C8-C21: 120.6
C9-C8-C21: 122.2
C8-C9-O10: 111.2
C9-O10-C11: 116.0

**C[C@@H](O)c1nnnc(CO[C@@H]2C[C@H]3CC[C@H]3C[C@@H]2C#N)c1C#N**

bond: length (Å)
C1-C2: 1.517
C2-O3: 1.409
C2-C4: 1.510
C4:N5: 1.339
N5:N6: 1.317
N6:N7: 1.323
N7:C8: 1.334
C8-C9: 1.507
C9-O10: 1.414
O10-C11: 1.416
C11-C12: 1.517
C12-C13: 1.518
C13-C14: 1.546
C14-C15: 1.547
C15-C16: 1.546
C16-C17: 1.524
C17-C18: 1.535
C18-C19: 1.466
C19#N20: 1.156
C8:C21: 1.392
C21-C22: 1.432
C22#N23: 1.158
C21:C4: 1.391
C18-C11: 1.542
C16-C13: 1.551

angle: value (degrees)
C1-C2-O3: 107.7
C1-C2-C4: 111.2
O3-C2-C4: 110.9
C2-C4-N5: 116.0
C2-C4-C21: 123.7
N5-C4-C21: 120.3
C4-N5-N6: 121.0
N5-N6-N7: 120.9
N6-N7-C8: 120.1
N7-C8-C9: 116.9
N7-C8-C21: 121.2
C9-C8-C21: 121.8
C8-C9-O10: 110.8
C9-O10-C11: 116.3

**NS(=O)(=O)c1[nH]ncc1C[C@@]1(Br)CCN[C@@]2(NO)CCCC[C@@H]2C1**

bond: length (Å)
N1-S2: 1.637
S2=O3: 1.428
S2=O4: 1.428
S2-C5: 1.737
C5:N6: 1.354
N6:N7: 1.332
N7:C8: 1.334
C8:C9: 1.410
C9-C10: 1.493
C10-C11: 1.535
C11-Br12: 1.989
C11-C13: 1.525
C13-C14: 1.528
C14-N15: 1.460
N15-C16: 1.467
C16-N17: 1.467
N17-O18: 1.425
C16-C19: 1.532
C19-C20: 1.520
C20-C21: 1.522
C21-C22: 1.522
C22-C23: 1.534
C23-C24: 1.538
C9:C5: 1.383
C24-C11: 1.527
C23-C16: 1.550

angle: value (degrees)
N1-S2-O3: 110.3
N1-S2-O4: 105.2
N1-S2-C5: 103.7
O3-S2-O4: 121.8
O3-S2-C5: 104.9
O4-S2-C5: 109.5
S2-C5-N6: 119.7
S2-C5-C9: 132.8
N6-C5-C9: 107.5
C5-N6-N7: 112.3
N6-N7-C8: 104.8
N7-C8-C9: 112.2
C8-C9-C10: 129.9
C8-C9-C5: 103.1

**NS(=O)(=O)c1[nH]ncc1C[C@@]1(Br)CCN[C@]2(NO)CCCC[C@H]2C1**

bond: length (Å)
N1-S2: 1.634
S2=O3: 1.425
S2=O4: 1.428
S2-C5: 1.740
C5:N6: 1.353
N6:N7: 1.333
N7:C8: 1.331
C8:C9: 1.412
C9-C10: 1.494
C10-C11: 1.533
C11-Br12: 1.999
C11-C13: 1.523
C13-C14: 1.524
C14-N15: 1.458
N15-C16: 1.456
C16-N17: 1.476
N17-O18: 1.441
C16-C19: 1.536
C19-C20: 1.526
C20-C21: 1.525
C21-C22: 1.526
C22-C23: 1.531
C23-C24: 1.529
C9:C5: 1.384
C24-C11: 1.526
C23-C16: 1.533

angle: value (degrees)
N1-S2-O3: 111.1
N1-S2-O4: 105.3
N1-S2-C5: 103.2
O3-S2-O4: 121.7
O3-S2-C5: 107.0
O4-S2-C5: 107.0
S2-C5-N6: 119.4
S2-C5-C9: 133.1
N6-C5-C9: 107.5
C5-N6-N7: 112.6
N6-N7-C8: 104.5
N7-C8-C9: 112.6
C8-C9-C10: 128.5
C8-C9-C5: 102.9